Computed reaction energies (gas phase, 298.15 K, ±0.9 kcal/mol)

reaction: ΔH (kcal/mol) | Gibbs energy of reaction (kcal/mol)
FC(F)(F)c1ccc2ccccc2n1 + nitric acid, O[N+](=O)[O-] ⇌ O=[N+]([O-])c1cccc2ccc(C(F)(F)F)nc12 + water, O: -22.4 | -21.3
FC(F)(F)c1ccc2ccccc2n1 + methane, C ⇌ Cc1ccc2ccccc2n1 + fluoroform, FC(F)F: 1.7 | -0.7
FC(F)(F)c1ccc2ccccc2n1 + chlorine, ClCl ⇌ FC(F)(F)c1ccc2cccc(Cl)c2n1 + hydrogen chloride, Cl: -26.9 | -26.3
FC(F)(F)c1ccc2ccccc2n1 + nitric acid, O[N+](=O)[O-] ⇌ O=[N+]([O-])c1ccc2ccc(C(F)(F)F)nc2c1 + water, O: -28.6 | -27.1
CC(=O)c1ccc2cc(C(F)(F)F)oc2c1 + hydrogen, [H][H] ⇌ CC(O)c1ccc2cc(C(F)(F)F)oc2c1: -12.4 | -3.7
CC(=O)c1ccc2cc(C(F)(F)F)oc2c1 + nitric acid, O[N+](=O)[O-] ⇌ CC(=O)c1ccc2cc(C(F)(F)F)oc2c1[N+](=O)[O-] + water, O: -18.3 | -16.9
CC(=O)c1ccc2cc(C(F)(F)F)oc2c1 + hydroxylamine, NO ⇌ CC(=NO)c1ccc2cc(C(F)(F)F)oc2c1 + water, O: -10.2 | -8.6
CC(=O)c1ccc2cc(C(F)(F)F)oc2c1 + methanol, CO ⇌ COC(C)(O)c1ccc2cc(C(F)(F)F)oc2c1: -7.6 | 5.8